Calculated bond dissociation enthalpy by substituent (isolated molecules, 298.15 K, ±0.5 kcal/mol)

| substituent | molecule | product | bond dissociation enthalpy (kcal/mol) |
| --- | --- | --- | --- |
| H | CS(=O)(=O)NCCO | [CH2]S(=O)(=O)NCCO + [H] | 104.2 |
| carboxy | O=C(O)CS(=O)(=O)NCCO | O=C(O)[CH]S(=O)(=O)NCCO + [H] | 98.9 |
| chloro | O=S(=O)(CCl)NCCO | O=S(=O)([CH]Cl)NCCO + [H] | 98.3 |
| hydroxy | O=S(=O)(CO)NCCO | O=S(=O)([CH]O)NCCO + [H] | 91.1 |
| ethynyl | C#CCS(=O)(=O)NCCO | C#C[CH]S(=O)(=O)NCCO + [H] | 91.0 |
| amino | NCS(=O)(=O)NCCO | N[CH]S(=O)(=O)NCCO + [H] | 91.2 |
| ethyl | CCCS(=O)(=O)NCCO | CC[CH]S(=O)(=O)NCCO + [H] | 100.6 |
| methylthio | CSCS(=O)(=O)NCCO | CS[CH]S(=O)(=O)NCCO + [H] | 93.8 |
| acetamido | CC(=O)NCS(=O)(=O)NCCO | CC(=O)N[CH]S(=O)(=O)NCCO + [H] | 95.5 |
| tert-butyl | CC(C)(C)CS(=O)(=O)NCCO | CC(C)(C)[CH]S(=O)(=O)NCCO + [H] | 98.9 |
| acetyl | CC(=O)CS(=O)(=O)NCCO | CC(=O)[CH]S(=O)(=O)NCCO + [H] | 101.3 |
| aminomethyl | NCCS(=O)(=O)NCCO | NC[CH]S(=O)(=O)NCCO + [H] | 99.6 |
| cyclopropyl | O=S(=O)(CC1CC1)NCCO | O=S(=O)([CH]C1CC1)NCCO + [H] | 97.9 |
| carbamoyl | NC(=O)CS(=O)(=O)NCCO | NC(=O)[CH]S(=O)(=O)NCCO + [H] | 100.4 |
| phenyl | O=S(=O)(Cc1ccccc1)NCCO | O=S(=O)([CH]c1ccccc1)NCCO + [H] | 92.3 |
| hydroxymethyl | O=S(=O)(CCO)NCCO | O=S(=O)([CH]CO)NCCO + [H] | 99.5 |
| fluoro | O=S(=O)(CF)NCCO | O=S(=O)([CH]F)NCCO + [H] | 100.9 |
| trifluoromethyl | O=S(=O)(CC(F)(F)F)NCCO | O=S(=O)([CH]C(F)(F)F)NCCO + [H] | 103.2 |
| cyano | N#CCS(=O)(=O)NCCO | N#C[CH]S(=O)(=O)NCCO + [H] | 96.2 |
| mercapto | O=S(=O)(CS)NCCO | O=S(=O)([CH]S)NCCO + [H] | 93.6 |

| substituent | molecule | product | bond dissociation enthalpy (kcal/mol) |
| --- | --- | --- | --- |
| cyano | N#CC(CCl)CC=O | N#C[CH]CC=O + [CH2]Cl | 79.5 |
| formyl | O=CCC(C=O)CCl | O=C[CH]CC=O + [CH2]Cl | 79.3 |
| propargyl | C#CCC(CCl)CC=O | C#CC[CH]CC=O + [CH2]Cl | 89.2 |
| H | O=CCCCCl | [CH2]CC=O + [CH2]Cl | 89.2 |
| nitro | O=CCC(CCl)[N+](=O)[O-] | O=CC[CH][N+](=O)[O-] + [CH2]Cl | 85.1 |
| amino | NC(CCl)CC=O | N[CH]CC=O + [CH2]Cl | 82.1 |

| substituent | molecule | product | bond dissociation enthalpy (kcal/mol) |
| --- | --- | --- | --- |
| trifluoromethyl | CC(=O)Nc1ccc(C(F)(F)F)o1 | CC(=O)Nc1[c]cc(C(F)(F)F)o1 + [H] | 122.2 |
| methoxy | COc1ccc(NC(C)=O)o1 | COc1c[c]c(NC(C)=O)o1 + [H] | 121.5 |
| methoxycarbonyl | COC(=O)c1ccc(NC(C)=O)o1 | COC(=O)c1c[c]c(NC(C)=O)o1 + [H] | 121.8 |
| tert-butyl | CC(=O)Nc1ccc(C(C)(C)C)o1 | CC(=O)Nc1[c]cc(C(C)(C)C)o1 + [H] | 121.5 |
| H | 2-acetamidofuran, CC(=O)Nc1ccco1 | CC(=O)Nc1[c]cco1 + [H] | 121.6 |
| vinyl | C=Cc1ccc(NC(C)=O)o1 | C=Cc1c[c]c(NC(C)=O)o1 + [H] | 121.7 |
| hydroxymethyl | CC(=O)Nc1ccc(CO)o1 | CC(=O)Nc1[c]cc(CO)o1 + [H] | 121.7 |
| dimethylamino | CC(=O)Nc1ccc(N(C)C)o1 | CC(=O)Nc1[c]cc(N(C)C)o1 + [H] | 119.9 |
| cyclopropyl | CC(=O)Nc1ccc(C2CC2)o1 | CC(=O)Nc1[c]cc(C2CC2)o1 + [H] | 121.5 |
| carboxy | CC(=O)Nc1ccc(C(=O)O)o1 | CC(=O)Nc1[c]cc(C(=O)O)o1 + [H] | 121.9 |
| carbamoyl | CC(=O)Nc1ccc(C(N)=O)o1 | CC(=O)Nc1[c]cc(C(N)=O)o1 + [H] | 121.8 |
| chloro | CC(=O)Nc1ccc(Cl)o1 | CC(=O)Nc1[c]cc(Cl)o1 + [H] | 121.7 |
| methylsulfonyl | CC(=O)Nc1ccc(S(C)(=O)=O)o1 | CC(=O)Nc1[c]cc(S(C)(=O)=O)o1 + [H] | 121.9 |